Enthalpies of isomers, computed (isolated molecules, 298.15 K, ±1.2 kJ/mol)

C16H16S:

isomer                          relative enthalpy (kJ/mol)
C(/Cc1ccccc1)=C(\c1cccs1)C1CC1  3
C(/Cc1ccccc1)=C(/c1cccs1)C1CC1  0

C13H24BN3O4Si:

isomer                                                 relative enthalpy (kJ/mol)
C[Si](C)(C)OB(O)[C@@H]1C[C@@H](CO)CN1C(=O)NC1(C#N)CC1  4
C[Si](C)(C)OB(O)[C@@H]1C[C@H](CO)CN1C(=O)NC1(C#N)CC1   0